**Bond dissociation enthalpy by substituent, calculated (isolated molecules, 298.15 K, machine-learned potential, ±0.5 kcal/mol)**

substituent,molecule,product,bond dissociation enthalpy (kcal/mol)
carboxy,NC(=O)CNC(=O)OCC(=O)O,NC(=O)C[N]C(=O)OCC(=O)O + [H],108.5
amino,NCOC(=O)NCC(N)=O,NCOC(=O)[N]CC(N)=O + [H],108.6
phenyl,NC(=O)CNC(=O)OCc1ccccc1,NC(=O)C[N]C(=O)OCc1ccccc1 + [H],109.1
ethynyl,C#CCOC(=O)NCC(N)=O,C#CCOC(=O)[N]CC(N)=O + [H],109.5
acetoxy,CC(=O)OCOC(=O)NCC(N)=O,CC(=O)OCOC(=O)[N]CC(N)=O + [H],110.5